## Calculated effects of one substituent (isolated molecules, 298.15 K, ±0.5 kcal/mol)

### Bond dissociation enthalpy

substituent: molecule | product | bond dissociation enthalpy (kcal/mol)
methoxycarbonyl: COC(=O)c1cccc2cc(C(N)=O)[nH]c12 | COC(=O)c1[c]ccc2cc(C(N)=O)[nH]c12 + [H] | 114.1
cyclopropyl: NC(=O)c1cc2cccc(C3CC3)c2[nH]1 | NC(=O)c1cc2cc[c]c(C3CC3)c2[nH]1 + [H] | 113.2
methyl: Cc1cccc2cc(C(N)=O)[nH]c12 | Cc1[c]ccc2cc(C(N)=O)[nH]c12 + [H] | 113.1
mercapto: NC(=O)c1cc2cccc(S)c2[nH]1 | NC(=O)c1cc2cc[c]c(S)c2[nH]1 + [H] | 113.9
methoxy: COc1cccc2cc(C(N)=O)[nH]c12 | COc1[c]ccc2cc(C(N)=O)[nH]c12 + [H] | 113.4
methylsulfonyl: CS(=O)(=O)c1cccc2cc(C(N)=O)[nH]c12 | CS(=O)(=O)c1[c]ccc2cc(C(N)=O)[nH]c12 + [H] | 114.8
chloro: NC(=O)c1cc2cccc(Cl)c2[nH]1 | NC(=O)c1cc2cc[c]c(Cl)c2[nH]1 + [H] | 114.7
acetamido: CC(=O)Nc1cccc2cc(C(N)=O)[nH]c12 | CC(=O)Nc1[c]ccc2cc(C(N)=O)[nH]c12 + [H] | 113.4
dimethylamino: CN(C)c1cccc2cc(C(N)=O)[nH]c12 | CN(C)c1[c]ccc2cc(C(N)=O)[nH]c12 + [H] | 112.8
hydroxymethyl: NC(=O)c1cc2cccc(CO)c2[nH]1 | NC(=O)c1cc2cc[c]c(CO)c2[nH]1 + [H] | 113.1
aminomethyl: NCc1cccc2cc(C(N)=O)[nH]c12 | NCc1[c]ccc2cc(C(N)=O)[nH]c12 + [H] | 112.9
ethyl: CCc1cccc2cc(C(N)=O)[nH]c12 | CCc1[c]ccc2cc(C(N)=O)[nH]c12 + [H] | 112.9

bromo: O=CCC(Br)CCCl | [CH]=O + [CH2]C(Br)CCCl | 80.4
fluoromethyl: O=CCC(CF)CCCl | [CH]=O + [CH2]C(CF)CCCl | 84.1
ethyl: CCC(CC=O)CCCl | [CH2]C(CC)CCCl + [CH]=O | 82.8
propargyl: C#CCC(CC=O)CCCl | C#CCC([CH2])CCCl + [CH]=O | 83.2
H: O=CCCCCCl | [CH]=O + [CH2]CCCCl | 83.9
isopropenyl: C=C(C)C(CC=O)CCCl | [CH2]C(CCCl)C(=C)C + [CH]=O | 83.7
tert-butyl: CC(C)(C)C(CC=O)CCCl | [CH2]C(CCCl)C(C)(C)C + [CH]=O | 81.9

### Proton affinity

substituent: molecule | product | proton affinity (kcal/mol)
aminomethyl: CC(=O)NN1CC(CN)CC1=O | CC(=O)NN1CC(CN)CC1=[OH+] | 219.1
carbamoyl: CC(=O)NN1CC(C(N)=O)CC1=O | CC(=O)NN1CC(C(N)=O)CC1=[OH+] | 216.3
acetoxy: CC(=O)NN1CC(OC(C)=O)CC1=O | CC(=O)NN1CC(OC(C)=O)CC1=[OH+] | 216.6
cyclopropyl: CC(=O)NN1CC(C2CC2)CC1=O | CC(=O)NN1CC(C2CC2)CC1=[OH+] | 218.4
methyl: CC(=O)NN1CC(C)CC1=O | CC(=O)NN1CC(C)CC1=[OH+] | 217.2
formyl: CC(=O)NN1CC(C=O)CC1=O | CC(=O)NN1CC(C=O)CC1=[OH+] | 214.7
bromo: CC(=O)NN1CC(Br)CC1=O | CC(=O)NN1CC(Br)CC1=[OH+] | 211.7
ethynyl: C#CC1CC(=O)N(NC(C)=O)C1 | C#CC1CC(=[OH+])N(NC(C)=O)C1 | 215.0
hydroxy: CC(=O)NN1CC(O)CC1=O | CC(=O)NN1CC(O)CC1=[OH+] | 216.5
acetamido: CC(=O)NC1CC(=O)N(NC(C)=O)C1 | CC(=O)NC1CC(=[OH+])N(NC(C)=O)C1 | 220.7
methoxycarbonyl: COC(=O)C1CC(=O)N(NC(C)=O)C1 | COC(=O)C1CC(=[OH+])N(NC(C)=O)C1 | 215.7
chloro: CC(=O)NN1CC(Cl)CC1=O | CC(=O)NN1CC(Cl)CC1=[OH+] | 211.6